Bonds broken and formed (computed, isolated molecules, 298.15 K, bond dissociation enthalpies in kJ/mol, machine-learned potential, ±2 kJ/mol):

C#CC(N)(O)CNC(C)=O + Cl → CC(=O)Cl + C#CC(N)(O)CN
Broken: C-N in C#CC(N)(O)CNC(C)=O 413.2, Cl-H in Cl 431.1
Formed: C-Cl in CC(=O)Cl 352.4, N-H in C#CC(N)(O)CN 430.3
ΔH = 844.3 - 782.7 = 61.6 kJ/mol

CCc1cccc(C(=O)O)c1-c1ccccc1 + OO → CO + O=C(O)c1cccc(CO)c1-c1ccccc1
Broken: C-C in CCc1cccc(C(=O)O)c1-c1ccccc1 326.1, O-O in OO 209.5
Formed: C-O in CO 384.1, C-O in O=C(O)c1cccc(CO)c1-c1ccccc1 343.7
ΔH = 535.6 - 727.8 = -192.2 kJ/mol

NC(=O)c1cccc(Cl)n1 + N → NN + O=Cc1cccc(Cl)n1
Broken: N-C in NC(=O)c1cccc(Cl)n1 441.8, N-H in N 448.6
Formed: N-N in NN 273.5, C-H in O=Cc1cccc(Cl)n1 392.1
ΔH = 890.4 - 665.6 = 224.8 kJ/mol